# Calculated molecules in contact (gas phase, best geometry found, against the relaxed molecules far apart, ±0.004 eV)

pair	binding energy (eV)	closest contact
NCCCN with tetrahydrofuran (C1CCOC1)	0.171	H···H 2.44 Å
O=C(O)CP with methyl formate (COC=O)	0.384	H···O 1.76 Å
NC(=O)/C=C/P with chloroform (ClC(Cl)Cl)	0.315	O···H 2.04 Å
[SiH3]C1CCCC1 with acetamide (CC(N)=O)	0.163	H···H 2.45 Å
C=C/C=C/F with fluoroform (FC(F)F)	0.111	F···H 2.34 Å
C#CCP with phenol (Oc1ccccc1)	0.274	C···H 2.35 Å
CO[C@@H]1C=N1 with acetonitrile (CC#N)	0.229	N···H 2.51 Å
O=C[C@@H]1C=N1 with ethylene oxide (C1CO1)	0.287	O···H 2.60 Å

18
O=C(O)CP and COC=O, binding energy 0.384 eV
O -1.183 -0.045 0.642
C -0.784 1.072 0.893
O 0.382 1.551 0.470
C -1.544 2.059 1.733
P -3.323 1.555 1.885
H 0.831 0.852 -0.057
H -1.478 3.043 1.271
H -1.044 2.128 2.699
H -3.128 0.487 2.784
H -3.635 2.479 2.909
C 2.566 -2.339 -2.512
O 1.292 -2.472 -1.861
C 0.918 -1.425 -1.145
O 1.572 -0.413 -1.024
H 2.548 -1.499 -3.200
H 3.347 -2.184 -1.773
H 2.716 -3.271 -3.043
H -0.053 -1.579 -0.674

17
NC(=O)/C=C/P and ClC(Cl)Cl, binding energy 0.315 eV
N 0.190 -1.676 -0.250
C 0.230 -0.372 0.111
O -0.771 0.330 0.145
C 1.580 0.139 0.467
C 1.734 1.408 0.854
P 3.313 2.231 1.176
H -0.695 -2.088 -0.490
H 1.019 -2.237 -0.274
H 2.420 -0.544 0.412
H 0.841 2.026 0.875
H 4.054 1.079 1.517
H 3.050 2.601 2.512
Cl -2.875 -0.238 -3.024
C -3.322 -0.513 -1.345
Cl -3.252 -2.245 -0.970
Cl -4.924 0.120 -1.004
H -2.591 -0.020 -0.713